# Bond dissociation enthalpy by substituent, calculated (isolated molecules, 298.15 K, from a machine-learned potential, ±2 kJ/mol)

| substituent | molecule | product | bond dissociation enthalpy (kJ/mol) |
| --- | --- | --- | --- |
| silyl | COP(=O)(OC)OC[SiH3] | CO[P](=O)OC + [O]C[SiH3] | 441 |
| chloro | COP(=O)(OC)OCCl | CO[P](=O)OC + [O]CCl | 459 |
| trifluoromethyl | COP(=O)(OC)OCC(F)(F)F | CO[P](=O)OC + [O]CC(F)(F)F | 473 |
| methyl | CCOP(=O)(OC)OC | CC[O] + CO[P](=O)OC | 473 |
| 4-cyanophenyl | COP(=O)(OC)OCc1ccc(C#N)cc1 | CO[P](=O)OC + N#Cc1ccc(C[O])cc1 | 474 |
| 4-(trifluoromethyl)phenyl | COP(=O)(OC)OCc1ccc(C(F)(F)F)cc1 | CO[P](=O)OC + [O]Cc1ccc(C(F)(F)F)cc1 | 474 |
| hydroxy | COP(=O)(OC)OCO | CO[P](=O)OC + [O]CO | 476 |
| cyanomethyl | COP(=O)(OC)OCCC#N | CO[P](=O)OC + N#CCC[O] | 477 |